Interaction energies, calculated (gas phase, molecules kept rigid in the shapes that they have in contact, zero with the same shapes far apart, ±0.004 eV):

ClC(Cl)Cl (chloroform) and ClC(Cl)Cl (chloroform), Cl···Cl:

| distance (Å) | energy (eV) |
| --- | --- |
| 3.47 | -0.097 |
| 3.67 | -0.136 |
| 3.87 | -0.145 |
| 4.07 | -0.139 |
| 4.27 | -0.126 |
| 4.57 | -0.103 |
| 4.87 | -0.080 |
| 5.37 | -0.052 |
| 5.87 | -0.033 |
| 6.87 | -0.015 |
| 7.87 | -0.007 |
| 9.87 | -0.003 |

C[S@@](=O)/C=C/S and CNC(C)=O (N-methylacetamide), O···H:

| distance (Å) | energy (eV) |
| --- | --- |
| 1.55 | -0.175 |
| 1.75 | -0.342 |
| 1.95 | -0.379 |
| 2.15 | -0.360 |
| 2.35 | -0.319 |
| 2.65 | -0.252 |
| 2.95 | -0.195 |
| 3.45 | -0.127 |
| 3.95 | -0.085 |
| 4.95 | -0.043 |
| 5.95 | -0.025 |
| 7.95 | -0.011 |

Br (hydrogen bromide) and C1CCOC1 (tetrahydrofuran), Br···O:

| distance (Å) | energy (eV) |
| --- | --- |
| 2.71 | -0.106 |
| 2.91 | -0.329 |
| 3.11 | -0.376 |
| 3.31 | -0.351 |
| 3.51 | -0.301 |
| 3.81 | -0.223 |
| 4.11 | -0.159 |
| 4.61 | -0.090 |
| 5.11 | -0.053 |
| 6.11 | -0.021 |
| 7.11 | -0.010 |
| 9.11 | -0.003 |

C/C=C/C(=O)O and c1cc[nH]c1 (pyrrole), O···H:

| distance (Å) | energy (eV) |
| --- | --- |
| 1.66 | -0.141 |
| 1.86 | -0.317 |
| 2.06 | -0.356 |
| 2.26 | -0.335 |
| 2.46 | -0.291 |
| 2.76 | -0.220 |
| 3.06 | -0.160 |
| 3.56 | -0.093 |
| 4.06 | -0.055 |
| 5.06 | -0.023 |
| 6.06 | -0.012 |
| 8.06 | -0.004 |

C#CC(C)(C)C and CC (ethane), C···C:

| distance (Å) | energy (eV) |
| --- | --- |
| 3.53 | -0.042 |
| 3.73 | -0.072 |
| 3.93 | -0.079 |
| 4.13 | -0.075 |
| 4.33 | -0.066 |
| 4.63 | -0.051 |
| 4.93 | -0.038 |
| 5.43 | -0.022 |
| 5.93 | -0.013 |
| 6.93 | -0.005 |
| 7.93 | -0.003 |
| 9.93 | -0.001 |

CSC (dimethyl sulfide) and OC=O, S···H:

| distance (Å) | energy (eV) |
| --- | --- |
| 1.82 | -0.170 |
| 2.02 | -0.372 |
| 2.22 | -0.418 |
| 2.42 | -0.393 |
| 2.62 | -0.342 |
| 2.92 | -0.259 |
| 3.22 | -0.190 |
| 3.72 | -0.112 |
| 4.22 | -0.068 |
| 5.22 | -0.030 |
| 6.22 | -0.014 |
| 8.22 | -0.005 |